Computed bond strengths (isolated molecules, 298.15 K, ±0.02 eV):

[SiH3]C1C=N1:

bond: radicals formed, bond dissociation enthalpy (eV)
C-H: [SiH3]C1[C]=N1 + [H] (hydrogen atom), 4.283
C-H: [SiH3][C]1C=N1 + [H] (hydrogen atom), 4.018
Si-H: [SiH2]C1C=N1 + [H] (hydrogen atom), 3.956
C-Si: [SiH3] + [CH]1C=N1, 3.784

CC1CC(=O)OC1=O:

C-H: [CH2]C1CC(=O)OC1=O + [H] (hydrogen atom), 4.450
C-H: CC1[CH]C(=O)OC1=O + [H] (hydrogen atom), 4.118
C-H: C[C]1CC(=O)OC1=O + [H] (hydrogen atom), 3.885
C-C: [CH3] (methyl radical) + O=C1[CH]CC(=O)O1, 3.663

CCC1CC(=O)OC1=O:

C-H: [CH2]CC1CC(=O)OC1=O + [H] (hydrogen atom), 4.409
C-H: C[CH]C1CC(=O)OC1=O + [H] (hydrogen atom), 4.322
C-H: CCC1[CH]C(=O)OC1=O + [H] (hydrogen atom), 4.106
C-C: [CH3] (methyl radical) + [CH2]C1CC(=O)OC1=O, 3.941
C-H: CC[C]1CC(=O)OC1=O + [H] (hydrogen atom), 3.918
C-C: [CH2]C (ethyl radical) + O=C1[CH]CC(=O)O1, 3.633

COC1CC(=O)OC1=O:

C-H: [CH2]OC1CC(=O)OC1=O + [H] (hydrogen atom), 4.250
C-H: COC1[CH]C(=O)OC1=O + [H] (hydrogen atom), 4.209
C-O: [CH3] (methyl radical) + [O]C1CC(=O)OC1=O, 3.772
C-H: CO[C]1CC(=O)OC1=O + [H] (hydrogen atom), 3.645
C-O: C[O] (methoxy radical) + O=C1[CH]CC(=O)O1, 3.374

NC1CC(=O)OC1=O:

N-H: [NH]C1CC(=O)OC1=O + [H] (hydrogen atom), 4.386
C-H: NC1[CH]C(=O)OC1=O + [H] (hydrogen atom), 4.157
C-N: [NH2] (amino radical) + O=C1[CH]CC(=O)O1, 3.473
C-H: N[C]1CC(=O)OC1=O + [H] (hydrogen atom), 3.405

NCC1CC(=O)OC1=O:

N-H: [NH]CC1CC(=O)OC1=O + [H] (hydrogen atom), 4.383
C-H: NCC1[CH]C(=O)OC1=O + [H] (hydrogen atom), 4.166
C-H: NC[C]1CC(=O)OC1=O + [H] (hydrogen atom), 4.024
C-H: N[CH]C1CC(=O)OC1=O + [H] (hydrogen atom), 3.996
C-N: [NH2] (amino radical) + [CH2]C1CC(=O)OC1=O, 3.846
C-C: [CH2]N + O=C1[CH]CC(=O)O1, 3.425

O=C1CC(CF)C(=O)O1:

C-F: [CH2]C1CC(=O)OC1=O + [F] (fluorine atom), 4.884
C-H: O=C1CC([CH]F)C(=O)O1 + [H] (hydrogen atom), 4.369
C-H: O=C1[CH]C(CF)C(=O)O1 + [H] (hydrogen atom), 4.162
C-H: O=C1C[C](CF)C(=O)O1 + [H] (hydrogen atom), 4.032
C-C: O=C1[CH]CC(=O)O1 + [CH2]F, 3.694

O=C1CC(CO)C(=O)O1:

O-H: [O]CC1CC(=O)OC1=O + [H] (hydrogen atom), 4.629
C-O: [CH2]C1CC(=O)OC1=O + [OH] (hydroxyl radical), 4.164
C-H: O=C1[CH]C(CO)C(=O)O1 + [H] (hydrogen atom), 4.126
C-H: O=C1CC([CH]O)C(=O)O1 + [H] (hydrogen atom), 4.097
C-H: O=C1C[C](CO)C(=O)O1 + [H] (hydrogen atom), 4.020
C-C: O=C1[CH]CC(=O)O1 + [CH2]O, 3.557